Isomers, computed (isolated molecules, 298.15 K)

**C6H14OSi (±0.4 kcal/mol)**

isomer	relative enthalpy (kcal/mol)
C/C(O)=C\[Si](C)(C)C	0.0
C[Si](C)(C)/C=C/CO	10.7

**C9H16O2S (±0.5 kcal/mol)**

isomer	relative enthalpy (kcal/mol)
CS/C=C/C(=O)OCC(C)(C)C	4.3
CSCC(=O)/C=C(\O)C(C)(C)C	0.0
CC(=O)[C@H](S)C1(C)CCOCC1	9.6
C=C(C)[C@H]1CC[C@H](S(C)(=O)=O)C1	16.2
CS(=O)(=O)[C@H]1C[C@@H]2CCC[C@H]1C2	0.6
C[S@](=O)[C@@H]1C=CCC[C@@H]1CCO	27.4

**C10H16N4O3S (±0.3 kcal/mol)**

isomer	relative enthalpy (kcal/mol)
CN1CC[C@H](S(=O)(=O)Nc2cnno2)[C@H]2CC[C@@H]21	4.7
CN1CC[C@H](S(=O)(=O)Nc2cnno2)[C@@H]2CC[C@H]21	10.7
CN1CC[C@H](S(=O)(=O)Nc2cnno2)[C@H]2CC[C@H]21	1.5
CN1CC[C@H](S(=O)(=O)Nc2cnno2)[C@@H]2CC[C@@H]21	0.0

**C5H2F2N4O2 (±0.2 kcal/mol)**

isomer	relative enthalpy (kcal/mol)
C#CO/N=C(/c1nnno1)C(F)F	0.4
C#CO/N=C(\c1nnno1)C(F)F	0.0

**C14H20OS (±0.3 kcal/mol)**

isomer	relative enthalpy (kcal/mol)
CO[C@H]1C[C@@H](SC)CC[C@H]1c1ccccc1	1.5
CO[C@H]1C[C@H](SC)CC[C@H]1c1ccccc1	0.0
CO[C@H]1C[C@@H](SC)CC[C@@H]1c1ccccc1	0.1
CO[C@H]1C[C@H](SC)CC[C@@H]1c1ccccc1	0.3

**C8H10F3NO2 (±0.2 kcal/mol)**

isomer	relative enthalpy (kcal/mol)
O=C(CC(F)(F)F)O/N=C/C1CCC1	0.0
O=C(CC(F)(F)F)O/N=C\C1CCC1	0.2

**C15H17ClO (±0.3 kcal/mol)**

isomer	relative enthalpy (kcal/mol)
C=CO[C@H](/C=C\C1CCC1)c1ccc(Cl)cc1	2.4
C=CO[C@H](/C=C/C1CCC1)c1ccc(Cl)cc1	0.0

**C17H19BrClNS (±0.3 kcal/mol)**

isomer	relative enthalpy (kcal/mol)
C#Cc1c(Cl)cncc1[C@H](C)[C@H]1CC[C@H]2CCS[C@H]2[C@H]1Br	2.9
C#Cc1c(Cl)cncc1[C@H](C)[C@H]1CC[C@H]2CCS[C@@H]2[C@H]1Br	4.8
C#Cc1c(Cl)cncc1[C@H](C)[C@H]1CC[C@@H]2CCS[C@H]2[C@H]1Br	0.9
C#Cc1c(Cl)cncc1[C@H](C)[C@H]1CC[C@H]2CCS[C@H]2[C@@H]1Br	0.0